Calculated conformers (isolated molecules, atoms numbered as in the SMILES, hydrogens last, machine-learned potential, ±0.4 kJ/mol):

OC[C@@H]1CCCC[C@H]1S:

| conformer | shape | energy above the lowest (kJ/mol) |
| --- | --- | --- |
| 1 | H10-O1-C2-C3 81°; O1-C2-C3-C4 72°; C7-C8-S9-H23 -56°; C2 on C3 equatorial; S9 on C8 equatorial | 0.00 |
| 2 | H10-O1-C2-C3 -69°; O1-C2-C3-C4 -159°; C7-C8-S9-H23 -69°; C2 on C3 equatorial; S9 on C8 equatorial | 3.04 |
| 3 | H10-O1-C2-C3 -173°; O1-C2-C3-C4 -59°; C7-C8-S9-H23 61°; C2 on C3 equatorial; S9 on C8 equatorial | 3.84 |
| 4 | H10-O1-C2-C3 -73°; O1-C2-C3-C4 65°; C7-C8-S9-H23 -49°; C2 on C3 equatorial; S9 on C8 equatorial | 6.56 |
| 5 | H10-O1-C2-C3 54°; O1-C2-C3-C4 -169°; C7-C8-S9-H23 177°; C2 on C3 equatorial; S9 on C8 equatorial | 7.81 |

S[C@@H]1CCCC[C@@H]1Br:

| conformer | shape | energy above the lowest (kJ/mol) |
| --- | --- | --- |
| 1 | H9-S1-C2-C3 68°; S1 on C2 equatorial; Br8 on C7 axial | 0.00 |
| 2 | H9-S1-C2-C3 -178°; S1 on C2 axial; Br8 on C7 equatorial | 2.67 |
| 3 | H9-S1-C2-C3 -77°; S1 on C2 equatorial; Br8 on C7 axial | 5.75 |
| 4 | H9-S1-C2-C3 -32°; S1 on C2 axial; Br8 on C7 equatorial | 9.71 |
| 5 | H9-S1-C2-C3 52°; S1 on C2 axial; Br8 on C7 equatorial | 10.36 |

S[C@@H]1CCCC[C@H]1Br:

| conformer | shape | energy above the lowest (kJ/mol) |
| --- | --- | --- |
| 1 | H9-S1-C2-C3 -180°; S1 on C2 equatorial; Br8 on C7 equatorial | 0.00 |
| 2 | H9-S1-C2-C3 -169°; S1 on C2 axial; Br8 on C7 axial | 2.79 |
| 3 | H9-S1-C2-C3 56°; S1 on C2 axial; Br8 on C7 axial | 3.51 |
| 4 | H9-S1-C2-C3 -32°; S1 on C2 equatorial; Br8 on C7 equatorial | 5.99 |
| 5 | H9-S1-C2-C3 50°; S1 on C2 equatorial; Br8 on C7 equatorial | 6.72 |

S[C@@H]1CCCC[C@H]1C1CC1:

| conformer | shape | energy above the lowest (kJ/mol) |
| --- | --- | --- |
| 1 | H11-S1-C2-C3 180°; C6-C7-C8-C9 -144°; S1 on C2 equatorial; C8 on C7 equatorial | 0.00 |
| 2 | H11-S1-C2-C3 60°; C6-C7-C8-C9 -73°; S1 on C2 equatorial; C8 on C7 equatorial | 4.01 |
| 3 | H11-S1-C2-C3 -170°; C6-C7-C8-C9 -15°; S1 on C2 equatorial; C8 on C7 equatorial | 6.36 |
| 4 | H11-S1-C2-C3 -44°; C6-C7-C8-C9 -176°; S1 on C2 equatorial; C8 on C7 equatorial | 17.44 |
| 5 | H11-S1-C2-C3 -61°; C6-C7-C8-C9 -81° | 25.03 |